# Calculated conformers (isolated molecules, atoms numbered as in the SMILES, hydrogens last, from a machine-learned potential, ±0.4 kJ/mol)

## CC(C)[C@]12CCCN[C@@H](C(=O)c3nnn[nH]3)N[C@@H]1NC2

conformer: shape | relative energy (kJ/mol)
1: C1-C2-C4-C5 -175°; N8-C9-C10-O11 0°; C9-C10-C12-N13 161°; hydrogen bond N8-H···O11 2.20 Å; hydrogen bond N16-H···N17 2.14 Å | 0.00
2: C1-C2-C4-C5 64°; N8-C9-C10-O11 -3°; C9-C10-C12-N13 8°; hydrogen bond N8-H···O11 2.15 Å | 4.47
3: C1-C2-C4-C5 -179°; N8-C9-C10-O11 -18°; C9-C10-C12-N13 154°; hydrogen bond N8-H···O11 2.06 Å; hydrogen bond N16-H···N17 2.11 Å | 10.18
4: C1-C2-C4-C5 177°; N8-C9-C10-O11 19°; C9-C10-C12-N13 15° | 11.68
5: C1-C2-C4-C5 -178°; N8-C9-C10-O11 -113°; C9-C10-C12-N13 -154°; hydrogen bond N16-H···N17 2.14 Å | 12.02

## CC(C)[C@]12CCCN[C@H](CO)C[C@H]1CSO2

1: C1-C2-C4-C5 -51°; N8-C9-C10-O11 60°; C9-C10-O11-H34 -171° | 0.00
2: C1-C2-C4-C5 -56°; N8-C9-C10-O11 50°; C9-C10-O11-H34 -42°; hydrogen bond O11-H···N8 2.13 Å | 2.59
3: C1-C2-C4-C5 -52°; N8-C9-C10-O11 58°; C9-C10-O11-H34 -173°; hydrogen bond N8-H···O11 2.22 Å | 3.20
4: C1-C2-C4-C5 -51°; N8-C9-C10-O11 178°; C9-C10-O11-H34 -179° | 5.56
5: C1-C2-C4-C5 73°; N8-C9-C10-O11 54°; C9-C10-O11-H34 -46°; hydrogen bond O11-H···N8 2.20 Å | 8.93

## CC(C)[C@]12CCCN[C@H](CO)C[C@@H]1CSO2

1: C1-C2-C4-C5 73°; N8-C9-C10-O11 53°; C9-C10-O11-H34 -39°; hydrogen bond O11-H···N8 2.18 Å | 0.00
2: C1-C2-C4-C5 -48°; N8-C9-C10-O11 177°; C9-C10-O11-H34 78° | 1.36
3: C1-C2-C4-C5 174°; N8-C9-C10-O11 51°; C9-C10-O11-H34 -44°; hydrogen bond O11-H···N8 2.16 Å | 4.88
4: C1-C2-C4-C5 -53°; N8-C9-C10-O11 59°; C9-C10-O11-H34 -178° | 6.71
5: C1-C2-C4-C5 -53°; N8-C9-C10-O11 58°; C9-C10-O11-H34 -178° | 6.96

## CC(C)[C@]12CCCN[C@@H](CO)C[C@H]1CSO2

1: C1-C2-C4-C5 -42°; N8-C9-C10-O11 -58°; C9-C10-O11-H34 170°; hydrogen bond N8-H···O11 2.21 Å | 0.00
2: C1-C2-C4-C5 67°; N8-C9-C10-O11 -50°; C9-C10-O11-H34 42°; hydrogen bond O11-H···N8 2.12 Å | 0.23
3: C1-C2-C4-C5 -73°; N8-C9-C10-O11 -55°; C9-C10-O11-H34 41°; hydrogen bond O11-H···N8 2.18 Å | 2.48
4: C1-C2-C4-C5 71°; N8-C9-C10-O11 -54°; C9-C10-O11-H34 -180° | 8.36